Computed bond dissociation enthalpy by substituent (isolated molecules, 298.15 K, ±0.5 kcal/mol)

| substituent | molecule | product | bond dissociation enthalpy (kcal/mol) |
| --- | --- | --- | --- |
| acetyl | CCCOC(=O)C(N)C(C)=O | CCCOC(=O)[C](N)C(C)=O + [H] | 70.9 |
| cyano | CCCOC(=O)C(N)C#N | CCCOC(=O)[C](N)C#N + [H] | 74.0 |
| methoxycarbonyl | CCCOC(=O)C(N)C(=O)OC | CCCOC(=O)[C](N)C(=O)OC + [H] | 74.3 |
| dimethylamino | CCCOC(=O)C(N)N(C)C | CCCOC(=O)[C](N)N(C)C + [H] | 79.8 |
| methylthio | CCCOC(=O)C(N)SC | CCCOC(=O)[C](N)SC + [H] | 81.3 |
| nitro | CCCOC(=O)C(N)[N+](=O)[O-] | CCCOC(=O)[C](N)[N+](=O)[O-] + [H] | 82.2 |
| chloro | CCCOC(=O)C(N)Cl | CCCOC(=O)[C](N)Cl + [H] | 85.0 |
| acetoxy | CCCOC(=O)C(N)OC(C)=O | CCCOC(=O)[C](N)OC(C)=O + [H] | 86.5 |

| substituent | molecule | product | bond dissociation enthalpy (kcal/mol) |
| --- | --- | --- | --- |
| H | c1ccc(Cc2cccnc2)cc1 | [c]1ncccc1Cc1ccccc1 + [H] | 106.8 |
| cyclopropyl | c1ccc(Cc2cncc(C3CC3)c2)cc1 | [c]1ncc(C2CC2)cc1Cc1ccccc1 + [H] | 107.0 |
| aminomethyl | NCc1cncc(Cc2ccccc2)c1 | NCc1cn[c]c(Cc2ccccc2)c1 + [H] | 107.2 |
| methylsulfonyl | CS(=O)(=O)c1cncc(Cc2ccccc2)c1 | CS(=O)(=O)c1cn[c]c(Cc2ccccc2)c1 + [H] | 107.3 |
| methylthio | CSc1cncc(Cc2ccccc2)c1 | CSc1cn[c]c(Cc2ccccc2)c1 + [H] | 107.9 |
| hydroxy | Oc1cncc(Cc2ccccc2)c1 | Oc1cn[c]c(Cc2ccccc2)c1 + [H] | 108.1 |
| methoxy | COc1cncc(Cc2ccccc2)c1 | COc1cn[c]c(Cc2ccccc2)c1 + [H] | 108.2 |
| acetamido | CC(=O)Nc1cncc(Cc2ccccc2)c1 | CC(=O)Nc1cn[c]c(Cc2ccccc2)c1 + [H] | 108.3 |

| substituent | molecule | product | bond dissociation enthalpy (kcal/mol) |
| --- | --- | --- | --- |
| fluoro | O=C(NCF)OCC(F)(F)F | O=[C]OCC(F)(F)F + [NH]CF | 102.9 |
| carboxy | O=C(O)CNC(=O)OCC(F)(F)F | [NH]CC(=O)O + O=[C]OCC(F)(F)F | 103.5 |
| trifluoromethyl | O=C(NCC(F)(F)F)OCC(F)(F)F | O=[C]OCC(F)(F)F + [NH]CC(F)(F)F | 103.9 |
| methyl | CCNC(=O)OCC(F)(F)F | CC[NH] + O=[C]OCC(F)(F)F | 104.1 |
| phenyl | O=C(NCc1ccccc1)OCC(F)(F)F | O=[C]OCC(F)(F)F + [NH]Cc1ccccc1 | 104.4 |
| methoxy | COCNC(=O)OCC(F)(F)F | COC[NH] + O=[C]OCC(F)(F)F | 104.5 |
| methylsulfonyl | CS(=O)(=O)CNC(=O)OCC(F)(F)F | CS(=O)(=O)C[NH] + O=[C]OCC(F)(F)F | 104.5 |
| acetamido | CC(=O)NCNC(=O)OCC(F)(F)F | CC(=O)NC[NH] + O=[C]OCC(F)(F)F | 106.2 |